Computed geometry (isolated molecules, Å, at the energy minimum)

22
C8H12N2
H 2.599 -0.712 -1.503
H -0.811 -0.382 -1.298
C -0.295 0.160 -0.503
H -2.427 -1.649 1.671
C -2.259 -0.966 0.839
N 1.598 -0.591 -1.566
H 0.709 2.069 -0.311
C -0.417 0.158 2.025
H 2.202 1.419 -2.077
H -2.907 -0.100 0.970
C 0.965 -0.600 -0.268
H 0.891 0.760 -3.052
C -0.102 0.716 3.047
H -0.484 2.059 -1.623
C 0.233 1.454 -1.073
C 1.296 0.815 -2.043
H 1.584 -0.094 0.487
H 0.617 -2.062 1.213
H -2.511 -1.475 -0.088
C -0.809 -0.537 0.796
H 0.174 1.210 3.946
N 0.153 -1.651 0.411
SMILES: C#C[C@]1(C)N[C@H]2NCC[C@@H]21